Electron affinities of radicals, calculated (isolated molecules, 298.15 K, ±0.02 eV)

radical: anion; electron affinity (eV)
COC(C)=N[CH]C=O: COC(C)=N[CH-]C=O; 1.659
c1cnc2c(c1)CC[N]2: c1cnc2c(c1)CC[N-]2; 1.759
[O]c1cnc(O)nn1: [O-]c1cnc(O)nn1; 3.206
[O]c1ncc(O)nn1: [O-]c1ncc(O)nn1; 3.233
[NH]CC1(N)CCOCO1: [NH-]CC1(N)CCOCO1; 1.186
N=CC=CC[O]: N=CC=CC[O-]; 2.381
C=CN(C)C[S]: C=CN(C)C[S-]; 2.290
[C]#CCCC(=O)N=C: [C-]#CCCC(=O)N=C; 3.325
C#CC[CH]C(=O)N=C: C#CC[CH-]C(=O)N=C; 2.240
[CH2]C(=O)CC=NCCN: [CH2-]C(=O)CC=NCCN; 2.148
CC(=O)[CH]C=NCCN: CC(=O)[CH-]C=NCCN; 2.415
CC(=O)CC=NCC[NH]: CC(=O)CC=NCC[NH-]; 1.434